**Conformers (calculated, isolated molecules, atoms numbered as in the SMILES, hydrogens last, ±0.1 kcal/mol)**

C#CCC[C@@H](O)[C@@H](O)CN

conformer,shape,ΔE (kcal/mol)
1,C2-C3-C4-C5 68°; C3-C4-C5-O6 66°; C4-C5-O6-H17 72°; C4-C5-C7-O8 -175°; C5-C7-O8-H19 24°; hydrogen bond O6-H···N10 2.01 Å; hydrogen bond O8-H···O6 2.13 Å,0.00
2,C2-C3-C4-C5 -175°; C3-C4-C5-O6 176°; C4-C5-O6-H17 72°; C4-C5-C7-O8 -175°; C5-C7-O8-H19 26°; hydrogen bond O6-H···N10 2.00 Å; hydrogen bond O8-H···O6 2.10 Å,1.26
3,C2-C3-C4-C5 80°; C3-C4-C5-O6 172°; C4-C5-O6-H17 172°; C4-C5-C7-O8 -178°; C5-C7-O8-H19 158°; hydrogen bond O6-H···O8 2.18 Å; hydrogen bond O8-H···N10 2.11 Å,1.32
4,C2-C3-C4-C5 179°; C3-C4-C5-O6 54°; C4-C5-O6-H17 86°; C4-C5-C7-O8 -74°; C5-C7-O8-H19 101°; hydrogen bond O6-H···O8 2.12 Å; hydrogen bond O8-H···N10 2.01 Å,2.52
5,C2-C3-C4-C5 170°; C3-C4-C5-O6 -64°; C4-C5-O6-H17 -52°; C4-C5-C7-O8 54°; C5-C7-O8-H19 87°; hydrogen bond O8-H···N10 2.16 Å,3.31

C#CCC[C@@H](O)[C@H](O)CN

conformer,shape,ΔE (kcal/mol)
1,C2-C3-C4-C5 66°; C3-C4-C5-O6 63°; C4-C5-O6-H17 164°; C4-C5-C7-O8 -169°; C5-C7-O8-H19 -87°; hydrogen bond O6-H···O8 2.13 Å; hydrogen bond O8-H···N10 2.16 Å,0.00
2,C2-C3-C4-C5 66°; C3-C4-C5-O6 60°; C4-C5-O6-H17 170°; C4-C5-C7-O8 -172°; C5-C7-O8-H19 -158°; hydrogen bond O6-H···O8 2.16 Å; hydrogen bond O8-H···N10 2.11 Å,0.25
3,C2-C3-C4-C5 -55°; C3-C4-C5-O6 177°; C4-C5-O6-H17 62°; C4-C5-C7-O8 -60°; C5-C7-O8-H19 -103°; hydrogen bond O8-H···N10 2.02 Å,0.64
4,C2-C3-C4-C5 61°; C3-C4-C5-O6 146°; C4-C5-O6-H17 176°; C4-C5-C7-O8 -71°; C5-C7-O8-H19 -27°; hydrogen bond O6-H···N10 1.97 Å; hydrogen bond O8-H···O6 2.10 Å,0.86
5,C2-C3-C4-C5 -82°; C3-C4-C5-O6 -62°; C4-C5-O6-H17 165°; C4-C5-C7-O8 -172°; C5-C7-O8-H19 -87°; hydrogen bond O6-H···O8 2.12 Å; hydrogen bond O8-H···N10 2.13 Å,1.18

C#CCC[C@@H](O)[C@@H](O)F

conformer,shape,ΔE (kcal/mol)
1,C2-C3-C4-C5 -59°; C3-C4-C5-O6 78°; C4-C5-O6-H16 -52°; C4-C5-C7-O8 -168°; C5-C7-O8-H18 39°; hydrogen bond O8-H···O6 2.06 Å,0.00
2,C2-C3-C4-C5 64°; C3-C4-C5-O6 62°; C4-C5-O6-H16 -179°; C4-C5-C7-O8 67°; C5-C7-O8-H18 -172°,0.44
3,C2-C3-C4-C5 -174°; C3-C4-C5-O6 178°; C4-C5-O6-H16 52°; C4-C5-C7-O8 -173°; C5-C7-O8-H18 36°; hydrogen bond O8-H···O6 2.13 Å,0.56
4,C2-C3-C4-C5 75°; C3-C4-C5-O6 167°; C4-C5-O6-H16 59°; C4-C5-C7-O8 -177°; C5-C7-O8-H18 38°; hydrogen bond O8-H···O6 2.18 Å,0.94
5,C2-C3-C4-C5 174°; C3-C4-C5-O6 -58°; C4-C5-O6-H16 65°; C4-C5-C7-O8 175°; C5-C7-O8-H18 39°; hydrogen bond O8-H···O6 2.25 Å,1.72

C#CCC[C@@H](O)[C@@H](O)SC

conformer,shape,ΔE (kcal/mol)
1,C2-C3-C4-C5 64°; C3-C4-C5-O6 61°; C4-C5-O6-H17 168°; C4-C5-C7-O8 60°; C5-C7-O8-H19 178°,0.00
2,C2-C3-C4-C5 65°; C3-C4-C5-O6 63°; C4-C5-O6-H17 174°; C4-C5-C7-O8 53°; C5-C7-O8-H19 72°,0.73
3,C2-C3-C4-C5 -81°; C3-C4-C5-O6 -59°; C4-C5-O6-H17 165°; C4-C5-C7-O8 63°; C5-C7-O8-H19 -166°,1.10
4,C2-C3-C4-C5 -178°; C3-C4-C5-O6 59°; C4-C5-O6-H17 80°; C4-C5-C7-O8 -68°; C5-C7-O8-H19 82°; hydrogen bond O6-H···O8 2.25 Å,1.17
5,C2-C3-C4-C5 -180°; C3-C4-C5-O6 61°; C4-C5-O6-H17 170°; C4-C5-C7-O8 54°; C5-C7-O8-H19 75°,1.37